Enthalpies of isomers, calculated (gas phase, 298.15 K):

C4H6O3 (±0.7 kJ/mol):

{"isomer": "O=C[C@@H](O)/C=C/O", "relative_enthalpy_kj_per_mol": 12}
{"isomer": "O=C[C@@H](O)/C=C\\O", "relative_enthalpy_kj_per_mol": 0}

C6H8S3 (±1.7 kJ/mol):

{"isomer": "CSc1ccc(SC)s1", "relative_enthalpy_kj_per_mol": 33}
{"isomer": "CSc1cscc1SC", "relative_enthalpy_kj_per_mol": 29}
{"isomer": "SCSCc1cccs1", "relative_enthalpy_kj_per_mol": 25}
{"isomer": "CSSCc1cccs1", "relative_enthalpy_kj_per_mol": 0}

C2H6ClFOSi (±1.2 kJ/mol):

{"isomer": "FCO[SiH2]CCl", "relative_enthalpy_kj_per_mol": 109}
{"isomer": "FCCO[SiH2]Cl", "relative_enthalpy_kj_per_mol": 0}

C3H2FNO4 (±1.7 kJ/mol):

{"isomer": "O=C(CF)C(=O)[N+](=O)[O-]", "relative_enthalpy_kj_per_mol": 105}
{"isomer": "O=C(F)CC(=O)[N+](=O)[O-]", "relative_enthalpy_kj_per_mol": 0}